Distorted molecules: calculated positions (Å) and forces (kcal/mol/Å, ±0.2); atoms in the order of the SMILES, hydrogens last

# CC(C)[C@H]1CCC=C[C@H]1C(F)(F)F

Energy above the relaxed shape: 59.4 kcal/mol

{"atoms": ["C", "C", "C", "C", "C", "C", "C", "C", "C", "C", "F", "F", "F", "H", "H", "H", "H", "H", "H", "H", "H", "H", "H", "H", "H", "H", "H", "H"],
 "positions": [[-0.436, 1.718, -1.816], [-0.715, 0.295, -1.436], [-2.211, 0.094, -1.497], [-0.309, 0.278, 0.076], [-0.708, -1.174, 0.742], [-0.44, -1.168, 2.283], [0.804, -0.634, 2.615], [1.574, 0.154, 1.757], [1.214, 0.48, 0.335], [2.202, -0.343, -0.513], [2.102, 0.02, -1.802], [2.022, -1.703, -0.525], [3.432, -0.119, -0.218], [-0.65, 1.769, -2.918], [0.654, 1.973, -1.889], [-0.917, 2.511, -1.219], [-0.235, -0.343, -2.045], [-2.769, 0.75, -0.881], [-2.523, -0.978, -1.359], [-2.572, 0.338, -2.526], [-0.75, 0.878, 0.584], [-0.086, -1.982, 0.256], [-1.764, -1.339, 0.592], [-1.265, -0.64, 2.713], [-0.529, -2.187, 2.591], [1.07, -0.572, 3.644], [2.565, 0.548, 2.228], [1.44, 1.438, 0.11]],
 "forces": [[37.2, 23.9, -67.7], [-48.6, 83.1, 108.3], [-14.5, -40.6, -55.0], [139.3, -264.2, -130.0], [35.6, 23.6, -5.3], [-61.7, -31.6, -67.9], [87.2, 89.4, -29.2], [7.7, -15.8, 73.7], [-11.2, -93.0, 20.7], [-49.8, -15.4, -35.8], [-6.8, 1.8, -17.1], [-1.0, 23.2, 10.9], [46.2, 6.1, 28.4], [-12.8, 15.0, 20.6], [-17.6, -8.7, 15.1], [-3.5, -13.4, -9.2], [42.7, -54.1, -39.9], [-8.6, 11.3, 23.8], [6.4, 24.9, 4.4], [7.4, -3.7, 12.3], [-127.2, 179.3, 130.1], [-20.7, 20.3, 10.0], [-3.0, -5.1, -4.5], [-10.9, 10.6, 16.5], [-2.8, -18.2, 12.1], [12.3, -10.4, 15.6], [-44.1, -12.4, -27.5], [22.9, 73.9, -13.1]]}

# C=C[C@H](N/C=C/CC(C)=O)[N+](=O)[O-]

Energy above the relaxed shape: 12.6 kcal/mol

{"atoms": ["C", "C", "C", "N", "C", "C", "C", "C", "C", "O", "N", "O", "O", "H", "H", "H", "H", "H", "H", "H", "H", "H", "H", "H", "H"],
 "positions": [[0.937, -1.948, 3.643], [1.365, -1.79, 2.394], [0.58, -1.052, 1.363], [0.51, -1.749, 0.143], [-0.167, -1.177, -0.938], [-0.939, -0.086, -0.898], [-1.641, 0.43, -2.118], [-1.032, 1.716, -2.658], [-0.7, 2.794, -1.661], [-0.831, 1.853, -3.844], [1.186, 0.325, 1.247], [0.794, 1.281, 1.758], [2.286, 0.348, 0.485], [1.531, -2.477, 4.373], [-0.016, -1.552, 3.965], [2.326, -2.176, 2.077], [-0.406, -0.772, 1.722], [1.36, -2.227, -0.109], [-0.042, -1.725, -1.862], [-1.054, 0.479, 0.018], [-2.687, 0.649, -1.884], [-1.628, -0.3, -2.925], [0.167, 2.491, -1.072], [-1.525, 2.943, -0.963], [-0.476, 3.719, -2.183]],
 "forces": [[-0.7, 0.5, -0.4], [1.6, -1.7, 2.3], [-20.1, -4.9, 11.2], [0.5, 3.5, -0.3], [-0.4, 0.5, 0.5], [0.5, -1.8, -0.8], [-0.3, 0.4, 0.2], [0.5, -0.2, -0.2], [0.2, 0.0, 0.2], [-0.2, 0.2, 0.2], [153.9, -48.4, -120.7], [-54.5, 68.5, 55.2], [-73.4, -10.3, 49.9], [0.2, -0.2, 0.2], [-0.1, -0.2, 0.2], [-0.6, 0.9, -0.6], [-7.0, -9.3, 2.6], [0.4, 2.0, 0.4], [0.0, 0.0, 0.0], [-0.4, 0.5, 0.2], [-0.2, 0.1, 0.0], [0.1, -0.1, 0.1], [0.1, -0.2, -0.4], [-0.3, 0.1, 0.0], [0.0, 0.1, 0.0]]}

# O=C(/C=C\O)C[C@H]1CO1

Energy above the relaxed shape: 186.0 kcal/mol

{"atoms": ["O", "C", "C", "C", "O", "C", "C", "C", "O", "H", "H", "H", "H", "H", "H", "H", "H"],
 "positions": [[-1.319, 0.255, -1.7], [-0.504, 0.501, -1.003], [-0.651, 1.463, 0.097], [-1.486, 2.384, -0.078], [-2.682, 2.266, -0.87], [0.414, -0.696, -0.769], [0.631, -1.374, 0.67], [1.782, -1.783, 1.17], [1.265, -0.81, 1.569], [0.299, 1.609, 0.781], [-1.508, 3.066, 0.462], [-2.34, 1.517, -1.54], [1.467, -0.304, -0.849], [0.449, -1.597, -1.577], [-0.46, -2.059, 0.911], [1.637, -2.757, 1.885], [2.695, -1.664, 0.408]],
 "forces": [[-247.4, -25.7, -246.4], [183.5, -54.1, 253.0], [179.5, -65.5, 4.7], [-152.9, -154.4, -194.5], [89.7, -26.4, -18.3], [121.1, -41.5, 3.2], [-325.3, -69.4, -212.8], [277.2, -372.6, -83.3], [-65.7, 387.4, 256.4], [-51.9, -4.6, -30.0], [-18.1, 262.6, 193.8], [-33.8, 36.9, 37.4], [-9.8, -0.9, -8.6], [-20.9, 55.6, 40.4], [71.8, 47.4, -1.9], [31.6, 42.3, -40.8], [-28.6, -17.2, 47.9]]}

# FC(F)(F)c1ccc(N2C=CC=CC2)cc1

Energy above the relaxed shape: 33.3 kcal/mol

{"atoms": ["F", "C", "F", "F", "C", "C", "C", "C", "N", "C", "C", "C", "C", "C", "C", "C", "H", "H", "H", "H", "H", "H", "H", "H", "H", "H"],
 "positions": [[-0.717, 4.534, -2.067], [-0.18, 3.49, -2.667], [0.971, 3.86, -3.085], [-0.974, 3.244, -3.781], [-0.136, 2.312, -1.679], [-0.996, 2.142, -0.714], [-0.984, 0.951, 0.076], [-0.002, 0.071, -0.075], [0.134, -1.069, 0.864], [1.394, -1.623, 1.067], [1.5, -2.725, 1.828], [0.245, -3.476, 2.083], [-0.93, -2.788, 1.937], [-0.984, -1.39, 1.555], [0.944, 0.285, -1.068], [0.9, 1.342, -1.87], [-1.907, 2.812, -0.623], [-1.669, 0.918, 0.885], [2.21, -1.025, 0.813], [2.472, -3.147, 2.067], [0.326, -4.52, 2.402], [-1.826, -3.345, 2.109], [-1.929, -1.252, 1.012], [-1.096, -0.769, 2.52], [1.796, -0.389, -1.256], [1.682, 1.623, -2.659]],
 "forces": [[-16.9, 19.9, 8.8], [-58.5, -29.9, 17.0], [49.7, 4.2, -23.1], [20.6, -1.7, 25.6], [74.3, 9.0, -89.0], [-105.2, -10.1, 53.3], [-30.7, 66.5, 0.9], [42.2, -77.5, 45.0], [54.8, 76.6, -114.0], [-37.3, -5.3, 35.4], [-8.7, -29.0, -6.9], [2.6, 32.8, 2.2], [33.2, -74.8, 16.7], [-63.1, 3.0, 75.1], [52.0, -50.7, -4.6], [5.7, 79.3, -50.4], [33.7, -15.5, 2.7], [-11.9, -6.4, 9.5], [24.4, 16.6, -14.6], [-5.9, 3.5, -1.1], [-8.2, 11.4, -4.2], [-13.9, 0.3, 0.9], [10.7, 7.6, -5.6], [-0.4, -7.5, -20.3], [-16.3, 0.8, 11.0], [-26.9, -23.2, 29.9]]}

# CS(=O)(=O)/C=C/C(=O)CBr

Energy above the relaxed shape: 227.9 kcal/mol

{"atoms": ["C", "S", "O", "O", "C", "C", "C", "O", "C", "Br", "H", "H", "H", "H", "H", "H", "H"],
 "positions": [[-2.548, -0.754, -1.25], [-1.7, 0.796, -1.109], [-2.376, 1.941, -0.84], [-0.635, 0.598, -2.188], [-0.652, 0.561, 0.405], [0.604, 0.315, 0.233], [1.639, 0.023, 1.367], [0.923, -0.031, 2.596], [2.767, -0.048, 1.281], [3.338, -1.847, 0.175], [-3.451, -0.372, -2.164], [-2.065, -1.689, -1.342], [-3.052, -0.733, -0.356], [-1.053, 0.498, 1.117], [1.252, 0.275, -0.703], [3.389, 0.602, 0.766], [3.436, -0.324, 1.942]],
 "forces": [[-89.9, 83.2, -69.1], [241.5, -158.2, -57.4], [-94.8, 103.2, 4.1], [-77.6, 37.6, 45.2], [164.9, 22.5, -431.7], [142.4, -19.2, -15.6], [-728.7, 51.2, 150.0], [87.6, -2.5, -102.2], [542.3, -61.0, -103.1], [-10.5, 13.3, -1.0], [63.7, -40.5, 60.0], [25.0, -7.1, -19.0], [-43.8, -10.5, 48.4], [-230.8, -27.1, 419.2], [-46.4, 6.8, 12.3], [7.3, 38.2, -47.1], [47.7, -30.0, 106.8]]}

# COC(=O)[C@H](C#N)Cc1ccc(N)cc1

Energy above the relaxed shape: 8.7 kcal/mol

{"atoms": ["C", "O", "C", "O", "C", "C", "N", "C", "C", "C", "C", "C", "N", "C", "C", "H", "H", "H", "H", "H", "H", "H", "H", "H", "H", "H", "H"],
 "positions": [[-0.813, -2.415, 2.115], [-0.637, -0.992, 2.179], [0.63, -0.592, 2.176], [1.585, -1.324, 2.163], [0.778, 0.921, 2.154], [-0.488, 1.638, 2.317], [-1.453, 2.263, 2.433], [1.491, 1.332, 0.843], [0.751, 0.884, -0.386], [1.071, -0.322, -1.008], [0.365, -0.769, -2.117], [-0.69, -0.016, -2.635], [-1.441, -0.489, -3.711], [-1.015, 1.193, -2.016], [-0.303, 1.633, -0.91], [-0.339, -2.889, 2.969], [-1.884, -2.571, 2.129], [-0.376, -2.798, 1.196], [1.419, 1.181, 2.996], [2.48, 0.878, 0.872], [1.612, 2.414, 0.851], [1.886, -0.921, -0.621], [0.6, -1.595, -2.53], [-1.913, 0.228, -4.236], [-0.944, -1.12, -4.319], [-1.831, 1.789, -2.404], [-0.577, 2.572, -0.446]],
 "forces": [[-0.1, 0.5, 0.1], [0.3, -0.1, -0.2], [-0.1, -0.4, 0.1], [-0.2, 0.2, 0.0], [-0.9, 0.3, 0.1], [1.7, -1.3, -0.1], [-1.4, 1.0, 0.2], [0.3, 0.1, -0.4], [0.5, -1.1, 0.3], [-1.1, 3.1, 0.8], [-36.8, 126.8, 63.0], [0.1, 3.3, 2.4], [0.6, -1.2, -0.5], [-0.3, -0.2, -0.4], [-0.3, 0.7, -0.3], [0.1, -0.1, 0.1], [0.0, -0.1, -0.1], [0.0, 0.0, 0.0], [0.4, 0.1, 0.2], [-0.1, 0.2, -0.1], [0.0, 0.1, 0.2], [0.0, -0.2, -0.1], [37.8, -132.0, -65.6], [0.0, 0.1, 0.0], [-0.5, 0.4, 0.1], [-0.2, 0.2, 0.1], [0.1, -0.4, -0.1]]}